## Computed acidities (gas phase, 298.15 K, ±2 kJ/mol)

### COc1cccnc1CN

ion formed: atom, deprotonation enthalpy (kJ/mol)
COc1cccnc1C[NH-]: N, 1627

### OB(O)C1CN=NN1

[O-]B(O)C1CN=NN1: O, 1460
OB(O)C1CN=N[N-]1: N, 1475

### COC(=O)c1c[nH]cn1

COC(=O)c1c[n-]cn1: N, 1413

### C=CC1COC(O)C1

C=CC1COC([O-])C1: O, 1523

### CN(C)CC(N=O)c1ccc(N)cc1

CN(C)CC(N=O)c1ccc([NH-])cc1: N, 1503

### O=C1OCCC1S

O=C1OCCC1[S-]: S, 1422
O=C1OCC[C-]1S: C, 1492

### C=NC(=O)CP(C)C

C=NC(=O)[CH-]P(C)C: C, 1466

### CC(=O)CC(=O)c1cccc(O)c1

CC(=O)[CH-]C(=O)c1cccc(O)c1: C, 1409
CC(=O)CC(=O)c1cccc([O-])c1: O, 1416
[CH2-]C(=O)CC(=O)c1cccc(O)c1: C, 1478

### C#Cn1nnnc1Cl

[C-]#Cn1nnnc1Cl: C, 1462

### C=CC1CCCC(C(N)=O)O1

C=CC1CCCC(C([NH-])=O)O1: N, 1519
C=CC1CCC[C-](C(N)=O)O1: C, 1572